## Calculated enthalpies of homolysis (gas phase, 298.15 K, ±0.5 kcal/mol)

### Cc1cnccc1C(F)F

| bond | radicals formed | enthalpy of homolysis (kcal/mol) |
| --- | --- | --- |
| C-C | methyl radical ([CH3]) + FC(F)c1[c]cncc1 | 104.6 |
| C-C | Cc1[c]ccnc1 + F[CH]F | 103.9 |
| C-F | Cc1cnccc1[CH]F + fluorine atom ([F]) | 106.7 |
| C-H | [CH2]c1cnccc1C(F)F + hydrogen atom ([H]) | 90.1 |
| C-H | Cc1[c]nccc1C(F)F + hydrogen atom ([H]) | 107.7 |
| C-H | Cc1cn[c]cc1C(F)F + hydrogen atom ([H]) | 107.8 |
| C-H | Cc1cnc[c]c1C(F)F + hydrogen atom ([H]) | 113.3 |
| C-H | Cc1cnccc1[C](F)F + hydrogen atom ([H]) | 93.9 |

### CC(=O)OCC#CC[N+](=O)[O-]

| bond | radicals formed | enthalpy of homolysis (kcal/mol) |
| --- | --- | --- |
| C-C | methyl radical ([CH3]) + O=[C]OCC#CC[N+](=O)[O-] | 95.4 |
| C-O | acetyl radical (C[C]=O) + [O]CC#CC[N+](=O)[O-] | 100.5 |
| C-O | CC([O])=O + [CH2]C#CC[N+](=O)[O-] | 74.6 |
| C-C | [CH2]OC(C)=O + [C]#CC[N+](=O)[O-] | 122.8 |
| C-C | [C]#CCOC(C)=O + [CH2][N+](=O)[O-] | 120.9 |
| C-H | [CH2]C(=O)OCC#CC[N+](=O)[O-] + hydrogen atom ([H]) | 98.6 |
| C-H | CC(=O)O[CH]C#CC[N+](=O)[O-] + hydrogen atom ([H]) | 87.3 |
| C-H | CC(=O)OCC#C[CH][N+](=O)[O-] + hydrogen atom ([H]) | 87.6 |
| C-N | [CH2]C#CCOC(C)=O + O=[N+][O-] | 45.3 |

### CC(CCl)CC=O

| bond | radicals formed | enthalpy of homolysis (kcal/mol) |
| --- | --- | --- |
| C-C | methyl radical ([CH3]) + O=CC[CH]CCl | 88.7 |
| C-C | C[CH]CC=O + [CH2]Cl | 88.1 |
| C-Cl | [CH2]C(C)CC=O + chlorine atom ([Cl]) | 86.0 |
| C-C | C[CH]CCl + [CH2]C=O | 80.9 |
| C-C | [CH2]C(C)CCl + formyl radical ([CH]=O) | 84.5 |
| C-H | [CH2]C(CCl)CC=O + hydrogen atom ([H]) | 102.3 |
| C-H | C[C](CCl)CC=O + hydrogen atom ([H]) | 96.5 |
| C-H | CC([CH]Cl)CC=O + hydrogen atom ([H]) | 98.3 |
| C-H | CC([CH]C=O)CCl + hydrogen atom ([H]) | 91.9 |
| C-H | CC(CCl)C[C]=O + hydrogen atom ([H]) | 89.6 |

### CC(C)(C)c1ccc([N+](=O)[O-])cn1

| bond | radicals formed | enthalpy of homolysis (kcal/mol) |
| --- | --- | --- |
| C-C | methyl radical ([CH3]) + C[C](C)c1ccc([N+](=O)[O-])cn1 | 74.7 |
| C-C | tert-butyl radical (C[C](C)C) + O=[N+]([O-])c1cc[c]nc1 | 97.8 |
| C-H | [CH2]C(C)(C)c1ccc([N+](=O)[O-])cn1 + hydrogen atom ([H]) | 102.5 |
| C-H | CC(C)(C)c1[c]cc([N+](=O)[O-])cn1 + hydrogen atom ([H]) | 112.4 |
| C-H | CC(C)(C)c1c[c]c([N+](=O)[O-])cn1 + hydrogen atom ([H]) | 114.8 |
| C-H | CC(C)(C)c1ccc([N+](=O)[O-])[c]n1 + hydrogen atom ([H]) | 108.4 |
| C-N | CC(C)(C)c1cc[c]cn1 + O=[N+][O-] | 73.0 |

### CC(=O)CC(N)c1ccncc1

| bond | radicals formed | enthalpy of homolysis (kcal/mol) |
| --- | --- | --- |
| C-C | methyl radical ([CH3]) + NC(C[C]=O)c1ccncc1 | 85.4 |
| C-C | acetyl radical (C[C]=O) + [CH2]C(N)c1ccncc1 | 85.9 |
| C-C | [CH2]C(C)=O + N[CH]c1ccncc1 | 66.4 |
| C-N | CC(=O)C[CH]c1ccncc1 + amino radical ([NH2]) | 76.8 |
| C-C | CC(=O)C[CH]N + [c]1ccncc1 | 95.9 |
| C-H | [CH2]C(=O)CC(N)c1ccncc1 + hydrogen atom ([H]) | 96.4 |
| C-H | CC(=O)[CH]C(N)c1ccncc1 + hydrogen atom ([H]) | 95.1 |
| C-H | CC(=O)C[C](N)c1ccncc1 + hydrogen atom ([H]) | 81.2 |
| N-H | CC(=O)CC([NH])c1ccncc1 + hydrogen atom ([H]) | 101.8 |
| C-H | CC(=O)CC(N)c1[c]cncc1 + hydrogen atom ([H]) | 113.0 |
| C-H | CC(=O)CC(N)c1c[c]ncc1 + hydrogen atom ([H]) | 107.2 |

### N#CN1CCC([N+](=O)[O-])CC1

| bond | radicals formed | enthalpy of homolysis (kcal/mol) |
| --- | --- | --- |
| C-N | [C]#N + O=[N+]([O-])C1CC[N]CC1 | 110.1 |
| C-H | N#CN1[CH]CC([N+](=O)[O-])CC1 + hydrogen atom ([H]) | 94.8 |
| C-H | N#CN1C[CH]C([N+](=O)[O-])CC1 + hydrogen atom ([H]) | 100.7 |
| C-H | N#CN1CC[C]([N+](=O)[O-])CC1 + hydrogen atom ([H]) | 94.6 |
| C-N | N#CN1CC[CH]CC1 + O=[N+][O-] | 60.5 |

### NC(O)C(=O)NCO

| bond | radicals formed | enthalpy of homolysis (kcal/mol) |
| --- | --- | --- |
| C-N | amino radical ([NH2]) + O=C([CH]O)NCO | 79.5 |
| C-O | N[CH]C(=O)NCO + hydroxyl radical ([OH]) | 88.4 |
| C-C | N[CH]O + O=[C]NCO | 88.6 |
| C-N | NC(O)[C]=O + [NH]CO | 104.0 |
| C-N | [NH]C(=O)C(N)O + [CH2]O | 101.7 |
| C-O | [CH2]NC(=O)C(N)O + hydroxyl radical ([OH]) | 92.2 |
| N-H | [NH]C(O)C(=O)NCO + hydrogen atom ([H]) | 102.6 |
| C-H | N[C](O)C(=O)NCO + hydrogen atom ([H]) | 83.2 |
| O-H | NC([O])C(=O)NCO + hydrogen atom ([H]) | 108.7 |
| N-H | NC(O)C(=O)[N]CO + hydrogen atom ([H]) | 112.3 |
| C-H | NC(O)C(=O)N[CH]O + hydrogen atom ([H]) | 92.5 |
| O-H | NC(O)C(=O)NC[O] + hydrogen atom ([H]) | 107.6 |